# Reaction enthalpies from bond strengths, calculated (gas phase, 298.15 K, bond dissociation enthalpies in kJ/mol, ±2 kJ/mol)

CC(C)c1nnon1 + bromine, BrBr → CC(C)Br + Brc1nnon1; broken C-C in CC(C)c1nnon1 483.8, Br-Br in bromine, BrBr 192.5; formed C-Br in CC(C)Br 297.8, C-Br in Brc1nnon1 359.2; ΔH 676.3 - 657.0 = 19.3 kJ/mol